Molecules in contact, calculated (isolated molecules, best geometry found, against the relaxed molecules far apart, machine-learned potential, ±0.004 eV)

pair                                              energy gained on contact (eV)  closest contact
FC(F)C1C=C1 with acetylene, C#C                   0.132                          F···H 2.29 Å
NCC=C=O with methylamine, CN                      0.209                          H···N 2.21 Å
methoxide, C[O-] with dimethyl disulfide, CSSC    0.950                          O···H 1.88 Å
ethylene glycol, OCCO with acrolein, C=CC=O       0.311                          H···O 1.90 Å
C/N=N/COC with acetamide, CC(N)=O                 0.359                          N···H 2.10 Å
thiophene, c1ccsc1 with tetrahydrofuran, C1CCOC1  0.189                          H···O 2.48 Å